Bond dissociation enthalpies, computed (gas phase, 298.15 K, some bonds left out, ±0.03 eV)

**N#CCCN(CNCN)c1nsnc1O**

bond,radicals formed,bond dissociation enthalpy (eV)
C-C,[C]#N + [CH2]CN(CNCN)c1nsnc1O,5.241
C-O,N#CCCN(CNCN)c1[c]nsn1 + hydroxyl radical ([OH]),5.016
C-N,N#CCC[N]CNCN + Oc1[c]nsn1,4.521
N-H,N#CCCN(CNC[NH])c1nsnc1O + hydrogen atom ([H]),4.415
N-H,N#CCCN(C[N]CN)c1nsnc1O + hydrogen atom ([H]),4.301
C-H,N#CC[CH]N(CNCN)c1nsnc1O + hydrogen atom ([H]),4.114
C-H,N#C[CH]CN(CNCN)c1nsnc1O + hydrogen atom ([H]),4.090
C-H,N#CCCN([CH]NCN)c1nsnc1O + hydrogen atom ([H]),4.047
C-H,N#CCCN(CN[CH]N)c1nsnc1O + hydrogen atom ([H]),4.036
C-N,[CH2]NCN(CCC#N)c1nsnc1O + amino radical ([NH2]),3.662
C-N,N#CCCN(C[NH])c1nsnc1O + [CH2]N,3.593
C-N,[CH2]N(CCC#N)c1nsnc1O + [NH]CN,3.520
O-H,N#CCCN(CNCN)c1nsnc1[O] + hydrogen atom ([H]),3.513
C-N,[CH2]CC#N + NCNC[N]c1nsnc1O,3.342
C-C,[CH2]C#N + [CH2]N(CNCN)c1nsnc1O,3.279
C-N,N#CCC[N]c1nsnc1O + [CH2]NCN,2.996

**C=C(C)CC(O)=CC(N)=O**

bond,radicals formed,bond dissociation enthalpy (eV)
C-O,C=C(C)C[C]=CC(N)=O + hydroxyl radical ([OH]),5.201
C-H,C=C(C)CC(O)=[C]C(N)=O + hydrogen atom ([H]),5.038
C-C,[CH]=C(O)CC(=C)C + N[C]=O,4.881
C-H,[CH]=C(C)CC(O)=CC(N)=O + hydrogen atom ([H]),4.871
N-H,C=C(C)CC(O)=CC([NH])=O + hydrogen atom ([H]),4.867
C-N,C=C(C)CC(O)=C[C]=O + amino radical ([NH2]),4.439
C-C,C=[C]CC(O)=CC(N)=O + methyl radical ([CH3]),4.334
O-H,C=C(C)CC([O])=CC(N)=O + hydrogen atom ([H]),4.029
C-H,[CH2]C(=C)CC(O)=CC(N)=O + hydrogen atom ([H]),3.877
C-C,C=[C]C + [CH2]C(O)=CC(N)=O,3.802
C-H,C=C(C)[CH]C(O)=CC(N)=O + hydrogen atom ([H]),3.667

**COC(=O)CSCC(F)(F)F**

bond,radicals formed,bond dissociation enthalpy (eV)
C-F,COC(=O)CSC[C](F)F + fluorine atom ([F]),5.442
C-H,[CH2]OC(=O)CSCC(F)(F)F + hydrogen atom ([H]),4.332
C-O,methoxy radical (C[O]) + O=[C]CSCC(F)(F)F,4.318
C-H,COC(=O)CS[CH]C(F)(F)F + hydrogen atom ([H]),4.144
C-C,[CH2]SCC(=O)OC + F[C](F)F,3.992
C-O,methyl radical ([CH3]) + [O]C(=O)CSCC(F)(F)F,3.824
C-H,COC(=O)[CH]SCC(F)(F)F + hydrogen atom ([H]),3.796
C-C,CO[C]=O + [CH2]SCC(F)(F)F,3.734
C-S,COC(=O)C[S] + [CH2]C(F)(F)F,3.291
C-S,[CH2]C(=O)OC + FC(F)(F)C[S],3.020

**O=C(CO)OC(=O)Cc1ccc(Cl)cc1**

bond,radicals formed,bond dissociation enthalpy (eV)
C-H,O=C(CO)OC(=O)Cc1c[c]c(Cl)cc1 + hydrogen atom ([H]),4.978
C-H,O=C(CO)OC(=O)Cc1[c]cc(Cl)cc1 + hydrogen atom ([H]),4.928
O-H,[O]CC(=O)OC(=O)Cc1ccc(Cl)cc1 + hydrogen atom ([H]),4.694
C-C,[CH2]C(=O)OC(=O)CO + Clc1cc[c]cc1,4.303
C-Cl,O=C(CO)OC(=O)Cc1cc[c]cc1 + chlorine atom ([Cl]),4.199
C-O,[O]C(=O)CO + O=[C]Cc1ccc(Cl)cc1,4.044
C-O,O=[C]CO + [O]C(=O)Cc1ccc(Cl)cc1,3.977
C-O,[CH2]C(=O)OC(=O)Cc1ccc(Cl)cc1 + hydroxyl radical ([OH]),3.912
C-C,O=[C]OC(=O)Cc1ccc(Cl)cc1 + [CH2]O,3.817
C-H,O=C([CH]c1ccc(Cl)cc1)OC(=O)CO + hydrogen atom ([H]),3.695
C-H,O=C([CH]O)OC(=O)Cc1ccc(Cl)cc1 + hydrogen atom ([H]),3.636
C-C,O=[C]OC(=O)CO + [CH2]c1ccc(Cl)cc1,3.401

**Oc1nc2ccc(-c3ccccc3)cc2[nH]1**

bond,radicals formed,bond dissociation enthalpy (eV)
C-O,hydroxyl radical ([OH]) + [c]1nc2ccc(-c3ccccc3)cc2[nH]1,5.238
C-C,Oc1nc2cc[c]cc2[nH]1 + phenyl radical ([c]1ccccc1),5.134
C-H,Oc1nc2[c]cc(-c3ccccc3)cc2[nH]1 + hydrogen atom ([H]),4.964
C-H,Oc1nc2ccc(-c3ccccc3)[c]c2[nH]1 + hydrogen atom ([H]),4.928
C-H,Oc1nc2ccc(-c3cc[c]cc3)cc2[nH]1 + hydrogen atom ([H]),4.898
C-H,Oc1nc2c[c]c(-c3ccccc3)cc2[nH]1 + hydrogen atom ([H]),4.895
C-H,Oc1nc2ccc(-c3c[c]ccc3)cc2[nH]1 + hydrogen atom ([H]),4.877
C-H,Oc1nc2ccc(-c3[c]cccc3)cc2[nH]1 + hydrogen atom ([H]),4.868
N-H,OC1=Nc2ccc(-c3ccccc3)cc2[N]1 + hydrogen atom ([H]),4.023
O-H,[O]c1nc2ccc(-c3ccccc3)cc2[nH]1 + hydrogen atom ([H]),3.469

**CC(CC=O)CCc1ccccc1**

bond,radicals formed,bond dissociation enthalpy (eV)
C-H,CC(CC=O)CCc1cc[c]cc1 + hydrogen atom ([H]),4.890
C-H,CC(CC=O)CCc1c[c]ccc1 + hydrogen atom ([H]),4.871
C-H,CC(CC=O)CCc1[c]cccc1 + hydrogen atom ([H]),4.866
C-C,[CH2]CC(C)CC=O + phenyl radical ([c]1ccccc1),4.423
C-H,[CH2]C(CC=O)CCc1ccccc1 + hydrogen atom ([H]),4.398
C-H,CC([CH]Cc1ccccc1)CC=O + hydrogen atom ([H]),4.286
C-H,C[C](CC=O)CCc1ccccc1 + hydrogen atom ([H]),4.178
C-H,CC([CH]C=O)CCc1ccccc1 + hydrogen atom ([H]),3.910
C-H,CC(C[C]=O)CCc1ccccc1 + hydrogen atom ([H]),3.853
C-C,methyl radical ([CH3]) + O=CC[CH]CCc1ccccc1,3.827
C-C,C[CH]CC=O + [CH2]Cc1ccccc1,3.815
C-H,CC(C[CH]c1ccccc1)CC=O + hydrogen atom ([H]),3.757
C-C,[CH2]C(C)CCc1ccccc1 + formyl radical ([CH]=O),3.618
C-C,C[CH]CCc1ccccc1 + [CH2]C=O,3.516
C-C,[CH2]C(C)CC=O + benzyl radical ([CH2]c1ccccc1),3.344

**CC(C)CC=CP(=O)(O)O**

bond,radicals formed,bond dissociation enthalpy (eV)
O-P,CC(C)CC=C[P](=O)O + hydroxyl radical ([OH]),5.223
O-H,CC(C)CC=CP([O])(=O)O + hydrogen atom ([H]),4.966
C-H,CC(C)CC=[C]P(=O)(O)O + hydrogen atom ([H]),4.711
C-H,CC(C)C[C]=CP(=O)(O)O + hydrogen atom ([H]),4.622
C-P,[CH]=CCC(C)C + O=[P](O)O,4.471
C-C,[CH2]C(C)C + [CH]=CP(=O)(O)O,4.436
C-H,[CH2]C(C)CC=CP(=O)(O)O + hydrogen atom ([H]),4.416
C-H,C[C](C)CC=CP(=O)(O)O + hydrogen atom ([H]),4.230
C-C,methyl radical ([CH3]) + C[CH]CC=CP(=O)(O)O,3.872
C-H,CC(C)[CH]C=CP(=O)(O)O + hydrogen atom ([H]),3.746
C-C,isopropyl radical (C[CH]C) + [CH2]C=CP(=O)(O)O,3.208

**NC(=O)N1CCN(c2ccccc2)CC1**

bond,radicals formed,bond dissociation enthalpy (eV)
C-H,NC(=O)N1CCN(c2cc[c]cc2)CC1 + hydrogen atom ([H]),4.921
C-H,NC(=O)N1CCN(c2c[c]ccc2)CC1 + hydrogen atom ([H]),4.866
C-H,NC(=O)N1CCN(c2[c]cccc2)CC1 + hydrogen atom ([H]),4.828
N-H,[NH]C(=O)N1CCN(c2ccccc2)CC1 + hydrogen atom ([H]),4.617
C-N,NC(=O)N1CC[N]CC1 + phenyl radical ([c]1ccccc1),4.120
C-N,amino radical ([NH2]) + O=[C]N1CCN(c2ccccc2)CC1,4.101
C-H,NC(=O)N1[CH]CN(c2ccccc2)CC1 + hydrogen atom ([H]),4.079
C-H,NC(=O)N1C[CH]N(c2ccccc2)CC1 + hydrogen atom ([H]),3.956
C-N,N[C]=O + c1ccc(N2CC[N]CC2)cc1,3.875